Computed enthalpies of isomers of C7H11NO2 (gas phase, 298.15 K, ±0.8 kJ/mol)

isomer	relative enthalpy (kJ/mol)
C=CC/C=N\CC(=O)OC	10
C=CC/C=N/CC(=O)OC	0